Relaxed molecules: calculated positions (Å); atoms in the order of the SMILES, hydrogens last

Positions:
O1 1.191 1.615 -0.415
N2 1.245 0.508 0.075
O3 2.060 0.098 0.889
C4 0.226 -0.500 -0.310
O5 -0.723 -0.098 -1.248
C6 -1.161 -0.280 0.081
Br7 -1.696 1.248 1.069
H8 0.679 -1.477 -0.397
H9 -1.820 -1.116 0.256

Bonds of each atom but hydrogen, with their lengths:
O1: N2 1.212
N2: O1 1.212, O3 1.223, C4 1.484
O3: N2 1.223
C4: N2 1.484, O5 1.394, C6 1.458, H8 1.080
O5: C4 1.394, C6 1.411
C6: C4 1.458, O5 1.411, Br7 1.897, H9 1.079
Br7: C6 1.897

Double bond: O1=N2

SMILES: O=[N+]([O-])[C@@H]1O[C@@H]1Br


Positions:
O1 2.570 1.457 0.805
C2 2.253 1.483 -0.361
C3 1.437 0.440 -1.069
C4 0.913 -0.721 -0.231
C5 2.049 -1.550 0.358
C6 1.595 -2.911 0.812
O7 0.536 -3.427 0.561
O8 2.544 -3.531 1.542
C9 -0.058 -0.265 0.870
C10 -1.220 0.516 0.323
C11 -2.209 -0.122 -0.428
C12 -3.262 0.599 -0.977
C13 -3.342 1.976 -0.783
C14 -2.366 2.621 -0.034
C15 -1.313 1.894 0.514
H16 2.572 2.326 -1.001
H17 0.607 0.969 -1.549
H18 2.057 0.070 -1.895
H19 0.354 -1.370 -0.908
H20 2.525 -1.040 1.194
H21 2.835 -1.722 -0.383
H22 2.186 -4.397 1.770
H23 -0.428 -1.156 1.379
H24 0.484 0.337 1.598
H25 -2.154 -1.194 -0.574
H26 -4.022 0.090 -1.553
H27 -4.162 2.538 -1.208
H28 -2.425 3.689 0.129
H29 -0.555 2.399 1.101

Bonds of each atom but hydrogen, with their lengths:
O1: C2 1.209
C2: O1 1.209, C3 1.502, H16 1.105
C3: C2 1.502, C4 1.525, H17 1.095, H18 1.097
C4: C3 1.525, C5 1.525, C9 1.537, H19 1.092
C5: C4 1.525, C6 1.505, H20 1.089, H21 1.094
C6: C5 1.505, O7 1.204, O8 1.348
O7: C6 1.204
O8: C6 1.348, H22 0.964
C9: C4 1.537, C10 1.503, H23 1.091, H24 1.089
C10: C9 1.503, C11 1.396, C15 1.394
C11: C10 1.396, C12 1.389, H25 1.083
C12: C11 1.389, C13 1.393, H26 1.081
C13: C12 1.393, C14 1.389, H27 1.081
C14: C13 1.389, C15 1.392, H28 1.082
C15: C10 1.394, C14 1.392, H29 1.084

Double bonds: O1=C2, C6=O7
Aromatic bonds: C10:C11, C10:C15, C11:C12, C12:C13, C13:C14, C14:C15

SMILES: O=CC[C@@H](CC(=O)O)Cc1ccccc1


Positions:
C1 -2.389 0.671 -1.745
C2 -2.368 0.091 -0.543
C3 -2.637 0.844 0.724
C4 -2.057 -1.378 -0.391
C5 -0.809 -1.558 0.439
O6 -0.794 -1.837 1.611
O7 0.285 -1.308 -0.295
C8 1.538 -1.222 0.425
C9 2.160 -2.596 0.528
C10 2.393 -0.236 -0.344
C11 1.708 1.099 -0.548
O12 1.316 1.604 0.711
C13 0.612 2.816 0.579
H14 -2.181 0.108 -2.644
H15 -2.620 1.722 -1.852
H16 -3.457 0.386 1.278
H17 -2.893 1.881 0.516
H18 -1.765 0.824 1.380
H19 -1.912 -1.834 -1.368
H20 -2.868 -1.883 0.134
H21 1.317 -0.830 1.415
H22 1.509 -3.268 1.082
H23 3.114 -2.533 1.051
H24 2.339 -3.008 -0.465
H25 3.324 -0.093 0.207
H26 2.646 -0.653 -1.321
H27 2.391 1.804 -1.038
H28 0.827 0.979 -1.187
H29 -0.284 2.683 -0.036
H30 0.319 3.134 1.576
H31 1.238 3.590 0.123

Bonds of each atom but hydrogen, with their lengths:
C1: C2 1.335, H14 1.081, H15 1.081
C2: C1 1.335, C3 1.498, C4 1.509
C3: C2 1.498, H16 1.090, H17 1.088, H18 1.091
C4: C2 1.509, C5 1.510, H19 1.088, H20 1.090
C5: C4 1.510, O6 1.205, O7 1.341
O6: C5 1.205
O7: C5 1.341, C8 1.448
C8: O7 1.448, C9 1.512, C10 1.515, H21 1.087
C9: C8 1.512, H22 1.087, H23 1.090, H24 1.090
C10: C8 1.515, C11 1.514, H25 1.091, H26 1.092
C11: C10 1.514, O12 1.412, H27 1.097, H28 1.095
O12: C11 1.412, C13 1.408
C13: O12 1.408, H29 1.095, H30 1.087, H31 1.095

Double bonds: C1=C2, C5=O6

SMILES: C=C(C)CC(=O)O[C@@H](C)CCOC


Positions:
C1 1.508 2.650 -1.817
C2 0.957 1.625 -1.144
C3 1.632 0.284 -1.140
C4 -0.300 1.856 -0.434
C5 -1.060 1.028 0.316
C6 -0.873 -0.365 0.667
C7 -1.787 -0.978 1.443
O8 -1.779 -2.255 1.872
C9 -0.679 -3.042 1.455
H10 1.038 3.624 -1.834
H11 2.436 2.533 -2.358
H12 1.898 -0.019 -0.127
H13 0.983 -0.485 -1.558
H14 2.542 0.322 -1.734
H15 -0.673 2.868 -0.535
H16 -1.958 1.472 0.732
H17 -0.013 -0.906 0.315
H18 -2.660 -0.454 1.809
H19 -0.826 -4.024 1.889
H20 -0.647 -3.118 0.367
H21 0.259 -2.616 1.815

Bonds of each atom but hydrogen, with their lengths:
C1: C2 1.344, H10 1.082, H11 1.081
C2: C1 1.344, C3 1.501, C4 1.462
C3: C2 1.501, H12 1.090, H13 1.090, H14 1.087
C4: C2 1.462, C5 1.351, H15 1.083
C5: C4 1.351, C6 1.449, H16 1.085
C6: C5 1.449, C7 1.347, H17 1.075
C7: C6 1.347, O8 1.347, H18 1.082
O8: C7 1.347, C9 1.415
C9: O8 1.415, H19 1.084, H20 1.091, H21 1.091

Double bonds: C1=C2, C4=C5, C6=C7

SMILES: C=C(C)/C=C\C=C\OC


Positions:
C1 -2.026 0.353 -1.685
S2 -1.529 1.690 -0.603
O3 -1.637 1.170 0.784
C4 0.252 1.759 -1.033
C5 0.980 0.506 -0.668
S6 1.292 -0.706 -1.711
O7 1.281 0.538 0.629
C8 1.885 -0.616 1.223
C9 0.889 -1.687 1.645
N10 -0.411 -1.345 1.628
O11 1.322 -2.767 1.998
H12 -3.095 0.237 -1.527
H13 -1.823 0.629 -2.718
H14 -1.496 -0.558 -1.417
H15 0.628 2.604 -0.458
H16 0.310 1.958 -2.100
H17 2.603 -1.067 0.544
H18 2.385 -0.247 2.114
H19 -1.064 -2.032 1.960
H20 -0.745 -0.416 1.397

Bonds of each atom but hydrogen, with their lengths:
C1: S2 1.790, H12 1.087, H13 1.088, H14 1.087
S2: C1 1.790, O3 1.485, C4 1.833
O3: S2 1.485
C4: S2 1.833, C5 1.494, H15 1.089, H16 1.087
C5: C4 1.494, S6 1.629, O7 1.332
S6: C5 1.629
O7: C5 1.332, C8 1.432
C8: O7 1.432, C9 1.522, H17 1.086, H18 1.086
C9: C8 1.522, N10 1.344, O11 1.216
N10: C9 1.344, H19 1.004, H20 1.014
O11: C9 1.216

Double bonds: S2=O3, C5=S6, C9=O11

SMILES: C[S@@](=O)CC(=S)OCC(N)=O


Positions:
C1 -2.809 -0.810 0.522
N2 -2.211 0.461 0.896
C3 -3.145 1.245 1.687
C4 -1.810 1.191 -0.292
C5 -0.644 0.537 -1.010
O6 -0.637 0.465 -2.224
C7 0.507 0.046 -0.169
C8 1.470 -0.842 -0.943
O9 2.056 -0.128 -2.028
C10 2.597 -1.384 -0.076
C11 3.581 -0.332 0.418
O12 4.409 0.174 -0.609
H13 -3.709 -0.679 -0.096
H14 -3.081 -1.363 1.419
H15 -2.096 -1.409 -0.044
H16 -4.069 1.475 1.135
H17 -3.412 0.688 2.583
H18 -2.677 2.180 1.986
H19 -1.476 2.188 0.008
H20 -2.624 1.312 -1.021
H21 0.103 -0.464 0.707
H22 1.022 0.935 0.210
H23 0.902 -1.690 -1.340
H24 1.321 0.173 -2.574
H25 2.153 -1.893 0.783
H26 3.152 -2.128 -0.649
H27 3.049 0.482 0.924
H28 4.246 -0.783 1.154
H29 3.833 0.353 -1.359

Bonds of each atom but hydrogen, with their lengths:
C1: N2 1.454, H13 1.100, H14 1.088, H15 1.090
N2: C1 1.454, C3 1.454, C4 1.451
C3: N2 1.454, H16 1.101, H17 1.088, H18 1.087
C4: N2 1.451, C5 1.517, H19 1.093, H20 1.099
C5: C4 1.517, O6 1.216, C7 1.508
O6: C5 1.216
C7: C5 1.508, C8 1.522, H21 1.091, H22 1.095
C8: C7 1.522, O9 1.425, C10 1.522, H23 1.095
O9: C8 1.425, H24 0.964
C10: C8 1.522, C11 1.523, H25 1.093, H26 1.091
C11: C10 1.523, O12 1.413, H27 1.096, H28 1.090
O12: C11 1.413, H29 0.962

Double bond: C5=O6

SMILES: CN(C)CC(=O)C[C@@H](O)CCO